Bond dissociation enthalpies (computed, gas phase, 298.15 K, ±2 kJ/mol)

CCC(=O)c1cccc(Cc2ccccc2)c1

bond: radicals formed; bond dissociation enthalpy (kJ/mol)
C-H: CCC(=O)c1cccc(Cc2cc[c]cc2)c1 + [H] (hydrogen atom); 472.2
C-H: CCC(=O)c1cc[c]c(Cc2ccccc2)c1 + [H] (hydrogen atom); 471.7
C-H: CCC(=O)c1cccc(Cc2[c]cccc2)c1 + [H] (hydrogen atom); 470.9
C-H: CCC(=O)c1cccc(Cc2c[c]ccc2)c1 + [H] (hydrogen atom); 470.9
C-H: CCC(=O)c1c[c]cc(Cc2ccccc2)c1 + [H] (hydrogen atom); 470.9
C-H: CCC(=O)c1[c]ccc(Cc2ccccc2)c1 + [H] (hydrogen atom); 468.4
C-H: CCC(=O)c1[c]c(Cc2ccccc2)ccc1 + [H] (hydrogen atom); 468.0
C-H: [CH2]CC(=O)c1cccc(Cc2ccccc2)c1 + [H] (hydrogen atom); 424.9
C-C: CC[C]=O + [c]1cccc(Cc2ccccc2)c1; 410.2
C-H: C[CH]C(=O)c1cccc(Cc2ccccc2)c1 + [H] (hydrogen atom); 382.1
C-C: CCC(=O)c1c[c]ccc1 + [CH2]c1ccccc1 (benzyl radical); 380.4
C-C: [CH2]c1cccc(C(=O)CC)c1 + [c]1ccccc1 (phenyl radical); 380.3
C-C: [CH3] (methyl radical) + [CH2]C(=O)c1cccc(Cc2ccccc2)c1; 354.1
C-H: CCC(=O)c1cccc([CH]c2ccccc2)c1 + [H] (hydrogen atom); 352.3
C-C: [CH2]C (ethyl radical) + O=[C]c1cccc(Cc2ccccc2)c1; 351.9

CCC(=O)c1cccc(Cl)c1

C-H: CCC(=O)c1cc[c]c(Cl)c1 + [H] (hydrogen atom); 479.5
C-H: CCC(=O)c1[c]c(Cl)ccc1 + [H] (hydrogen atom); 474.5
C-H: CCC(=O)c1c[c]cc(Cl)c1 + [H] (hydrogen atom); 472.4
C-H: CCC(=O)c1[c]ccc(Cl)c1 + [H] (hydrogen atom); 470.8
C-H: [CH2]CC(=O)c1cccc(Cl)c1 + [H] (hydrogen atom); 426.1
C-C: CC[C]=O + Clc1c[c]ccc1; 408.5
C-Cl: CCC(=O)c1c[c]ccc1 + [Cl] (chlorine atom); 404.0
C-H: C[CH]C(=O)c1cccc(Cl)c1 + [H] (hydrogen atom); 382.6
C-C: [CH3] (methyl radical) + [CH2]C(=O)c1cccc(Cl)c1; 354.9
C-C: [CH2]C (ethyl radical) + O=[C]c1cccc(Cl)c1; 354.1

CCC(=O)c1cccc(F)c1

C-F: CCC(=O)c1c[c]ccc1 + [F] (fluorine atom); 528.3
C-H: CCC(=O)c1cc[c]c(F)c1 + [H] (hydrogen atom); 482.8
C-H: CCC(=O)c1[c]c(F)ccc1 + [H] (hydrogen atom); 478.4
C-H: CCC(=O)c1c[c]cc(F)c1 + [H] (hydrogen atom); 473.3
C-H: CCC(=O)c1[c]ccc(F)c1 + [H] (hydrogen atom); 471.7
C-H: [CH2]CC(=O)c1cccc(F)c1 + [H] (hydrogen atom); 426.5
C-C: CC[C]=O + Fc1c[c]ccc1; 409.0
C-H: C[CH]C(=O)c1cccc(F)c1 + [H] (hydrogen atom); 382.8
C-C: [CH3] (methyl radical) + [CH2]C(=O)c1cccc(F)c1; 354.8
C-C: [CH2]C (ethyl radical) + O=[C]c1cccc(F)c1; 354.1

CCC(=O)c1cccc(O)c1

C-H: CCC(=O)c1[c]c(O)ccc1 + [H] (hydrogen atom); 478.3
C-H: CCC(=O)c1cc[c]c(O)c1 + [H] (hydrogen atom); 477.4
C-H: CCC(=O)c1c[c]cc(O)c1 + [H] (hydrogen atom); 472.4
C-H: CCC(=O)c1[c]ccc(O)c1 + [H] (hydrogen atom); 472.1
C-O: CCC(=O)c1c[c]ccc1 + [OH] (hydroxyl radical); 468.6
C-H: [CH2]CC(=O)c1cccc(O)c1 + [H] (hydrogen atom); 425.7
C-C: CC[C]=O + Oc1c[c]ccc1; 411.6
C-H: C[CH]C(=O)c1cccc(O)c1 + [H] (hydrogen atom); 382.9
O-H: CCC(=O)c1cccc([O])c1 + [H] (hydrogen atom); 371.0
C-C: [CH3] (methyl radical) + [CH2]C(=O)c1cccc(O)c1; 354.6
C-C: [CH2]C (ethyl radical) + O=[C]c1cccc(O)c1; 353.6